**Bonds broken and formed, calculated (gas phase, 298.15 K, bond dissociation enthalpies in kJ/mol, from a machine-learned potential, ±2 kJ/mol)**

CC(C)(C)c1ccnc(C2CC2)c1 + C -> CC(C)(C)C + c1ccc(C2CC2)nc1; broken C-C in CC(C)(C)c1ccnc(C2CC2)c1 412, C-H in C 438; formed C-C in CC(C)(C)C 366, C-H in c1ccc(C2CC2)nc1 461; ΔH 850 - 827 = 23 kJ/mol

CC(C)(C)c1ccnc(CN)c1 + N -> CC(C)(C)N + NCc1ccccn1; broken C-C in CC(C)(C)c1ccnc(CN)c1 412, N-H in N 449; formed C-N in CC(C)(C)N 359, C-H in NCc1ccccn1 467; ΔH 861 - 826 = 35 kJ/mol

CC(C)c1cc(CN)ccn1 + [H][H] -> CCC + NCc1ccncc1; broken C-C in CC(C)c1cc(CN)ccn1 409, H-H in [H][H] 435; formed C-H in CCC 412, C-H in NCc1ccncc1 448; ΔH 844 - 860 = -16 kJ/mol